Effects of one substituent (computed, isolated molecules, 298.15 K, ±1.9 kJ/mol)

**Bond dissociation enthalpy**

| substituent | molecule | product | bond dissociation enthalpy (kJ/mol) |
| --- | --- | --- | --- |
| cyclobutyl | CS(=O)(=O)c1cccc(C2CCC2)c1 | CS(=O)(=O)c1cc[c]c(C2CCC2)c1 + [H] | 471 |
| 4-methoxyphenyl | COc1ccc(-c2cccc(S(C)(=O)=O)c2)cc1 | COc1ccc(-c2[c]ccc(S(C)(=O)=O)c2)cc1 + [H] | 472 |
| benzyl | CS(=O)(=O)c1cccc(Cc2ccccc2)c1 | CS(=O)(=O)c1cc[c]c(Cc2ccccc2)c1 + [H] | 472 |
| aminomethyl | CS(=O)(=O)c1cccc(CN)c1 | CS(=O)(=O)c1cc[c]c(CN)c1 + [H] | 473 |
| H | CS(=O)(=O)c1ccccc1 (methylsulfonylbenzene) | CS(=O)(=O)c1cc[c]cc1 + [H] | 473 |
| chloromethyl | CS(=O)(=O)c1cccc(CCl)c1 | CS(=O)(=O)c1cc[c]c(CCl)c1 + [H] | 475 |
| methoxy | COc1cccc(S(C)(=O)=O)c1 | COc1[c]ccc(S(C)(=O)=O)c1 + [H] | 475 |
| hydroxy | CS(=O)(=O)c1cccc(O)c1 | CS(=O)(=O)c1cc[c]c(O)c1 + [H] | 477 |
| ethynyl | C#Cc1cccc(S(C)(=O)=O)c1 | C#Cc1[c]ccc(S(C)(=O)=O)c1 + [H] | 478 |
| bromo | CS(=O)(=O)c1cccc(Br)c1 | CS(=O)(=O)c1cc[c]c(Br)c1 + [H] | 478 |
| trifluoromethyl | CS(=O)(=O)c1cccc(C(F)(F)F)c1 | CS(=O)(=O)c1cc[c]c(C(F)(F)F)c1 + [H] | 479 |
| carboxy | CS(=O)(=O)c1cccc(C(=O)O)c1 | CS(=O)(=O)c1cc[c]c(C(=O)O)c1 + [H] | 479 |
| cyano | CS(=O)(=O)c1cccc(C#N)c1 | CS(=O)(=O)c1cc[c]c(C#N)c1 + [H] | 481 |

**Proton affinity**

| substituent | molecule | product | proton affinity (kJ/mol) |
| --- | --- | --- | --- |
| cyano | N#Cc1ccccn1 (2-cyanopyridine) | N#Cc1cccc[nH+]1 | 871 |
| methylsulfonyl | CS(=O)(=O)c1ccccn1 (2-methylsulfonylpyridine) | CS(=O)(=O)c1cccc[nH+]1 | 899 |
| peroxycarboxy | O=C(OO)c1ccccn1 (2-peroxycarboxypyridine) | O=C(OO)c1cccc[nH+]1 | 902 |
| cyanomethyl | N#CCc1ccccn1 (2-cyanomethylpyridine) | N#CCc1cccc[nH+]1 | 910 |
| azido | [N-]=[N+]=Nc1ccccn1 (2-azidopyridine) | [N-]=[N+]=Nc1cccc[nH+]1 | 912 |
| carboxy | O=C(O)c1ccccn1 (2-carboxypyridine) | O=C(O)c1cccc[nH+]1 | 913 |
| methylsulfinyl | CS(=O)c1ccccn1 (2-methylsulfinylpyridine) | CS(=O)c1cccc[nH+]1 | 925 |
| phosphono | O=P(O)(O)c1ccccn1 (2-phosphonopyridine) | O=P(O)(O)c1cccc[nH+]1 | 928 |
| ethynyl | C#Cc1ccccn1 (2-ethynylpyridine) | C#Cc1cccc[nH+]1 | 931 |
| methoxy | COc1ccccn1 (2-methoxypyridine) | COc1cccc[nH+]1 | 934 |
| methylthio | CSc1ccccn1 (2-methylthiopyridine) | CSc1cccc[nH+]1 | 937 |
| vinyl | C=Cc1ccccn1 (2-vinylpyridine) | C=Cc1cccc[nH+]1 | 942 |
| 4-fluorophenyl | Fc1ccc(-c2ccccn2)cc1 (2-(4-fluorophenyl)pyridine) | Fc1ccc(-c2cccc[nH+]2)cc1 | 946 |
| propargyl | C#CCc1ccccn1 (2-propargylpyridine) | C#CCc1cccc[nH+]1 | 950 |
| dimethylphosphino | CP(C)c1ccccn1 (2-dimethylphosphinopyridine) | CP(C)c1cccc[nH+]1 | 953 |
| 2-furyl | c1ccc(-c2ccco2)nc1 (2-(2-furyl)pyridine) | c1ccc(-c2ccco2)[nH+]c1 | 956 |
| phenyl | c1ccc(-c2ccccn2)cc1 (2-phenylpyridine) | c1ccc(-c2cccc[nH+]2)cc1 | 956 |
| tert-butyl | CC(C)(C)c1ccccn1 (2-tert-butylpyridine) | CC(C)(C)c1cccc[nH+]1 | 960 |
| trimethylsilyl | C[Si](C)(C)c1ccccn1 (2-trimethylsilylpyridine) | C[Si](C)(C)c1cccc[nH+]1 | 976 |
| aminomethyl | NCc1ccccn1 (2-aminomethylpyridine) | NCc1cccc[nH+]1 | 980 |

| substituent | molecule | product | proton affinity (kJ/mol) |
| --- | --- | --- | --- |
| cyano | COP(=O)(O)OCC#N | COP(=O)(O)[OH+]CC#N | 709 |
| trifluoromethyl | COP(=O)(O)OCC(F)(F)F | COP(=O)(O)[OH+]CC(F)(F)F | 718 |
| chloro | COP(=O)(O)OCCl | COP(=O)(O)[OH+]CCl | 727 |
| trifluoromethoxy | COP(=O)(O)OCOC(F)(F)F | COP(=O)(O)[OH+]COC(F)(F)F | 731 |
| H | COP(=O)(O)OC | COP(=O)(O)[OH+]C | 749 |
| 4-nitrophenyl | COP(=O)(O)OCc1ccc([N+](=O)[O-])cc1 | COP(=O)(O)[OH+]Cc1ccc([N+](=O)[O-])cc1 | 750 |
| formyl | COP(=O)(O)OCC=O | COP(=O)(O)[OH+]CC=O | 755 |
| 4-(trifluoromethyl)phenyl | COP(=O)(O)OCc1ccc(C(F)(F)F)cc1 | COP(=O)(O)[OH+]Cc1ccc(C(F)(F)F)cc1 | 760 |
| phenoxy | COP(=O)(O)OCOc1ccccc1 | COP(=O)(O)[OH+]COc1ccccc1 | 767 |
| 4-chlorophenyl | COP(=O)(O)OCc1ccc(Cl)cc1 | COP(=O)(O)[OH+]Cc1ccc(Cl)cc1 | 772 |
| propynyl | CC#CCOP(=O)(O)OC | CC#CC[OH+]P(=O)(O)OC | 772 |
| hydroxymethyl | COP(=O)(O)OCCO | COP(=O)(O)[OH+]CCO | 773 |
| isopropyl | COP(=O)(O)OCC(C)C | COP(=O)(O)[OH+]CC(C)C | 774 |
| 4-fluorophenyl | COP(=O)(O)OCc1ccc(F)cc1 | COP(=O)(O)[OH+]Cc1ccc(F)cc1 | 774 |
| cyclobutyl | COP(=O)(O)OCC1CCC1 | COP(=O)(O)[OH+]CC1CCC1 | 777 |
| cyclopropyl | COP(=O)(O)OCC1CC1 | COP(=O)(O)[OH+]CC1CC1 | 778 |
| allyl | C=CCCOP(=O)(O)OC | C=CCC[OH+]P(=O)(O)OC | 788 |
| benzyl | COP(=O)(O)OCCc1ccccc1 | COP(=O)(O)[OH+]CCc1ccccc1 | 788 |
| 4-methylphenyl | COP(=O)(O)OCc1ccc(C)cc1 | COP(=O)(O)[OH+]Cc1ccc(C)cc1 | 789 |
| methoxymethyl | COCCOP(=O)(O)OC | COCC[OH+]P(=O)(O)OC | 794 |